# Reaction energies (calculated, gas phase, 298.15 K, ±0.7 kcal/mol)

reaction,heat of reaction (kcal/mol)
O=CCC(=O)C=CBr + O (water) -> O=C(C=CBr)CC(O)O,-9.9
O=CCC(=O)C=CBr + CN (methylamine) -> CN=C(C=CBr)CC=O + O (water),-2.5
O=CCC(=O)C=CBr + Cl (hydrogen chloride) -> O=CCC(=O)C(Cl)CBr,-12.8
O=CCC(=O)C=CBr + C#N (hydrogen cyanide) -> N#CC(O)(C=CBr)CC=O,-8.5
COc1cccc(S(=O)(=O)NCS(C)(=O)=O)c1 + ClCl (chlorine) -> CS(=O)(=O)CNS(=O)(=O)c1cccc(OCCl)c1 + Cl (hydrogen chloride),-29.4
COc1cccc(S(=O)(=O)NCS(C)(=O)=O)c1 + ClCl (chlorine) -> COc1cccc(S(=O)(=O)NC(Cl)S(C)(=O)=O)c1 + Cl (hydrogen chloride),-26.2
COc1cccc(S(=O)(=O)NCS(C)(=O)=O)c1 + ClCl (chlorine) -> COc1cc(S(=O)(=O)NCS(C)(=O)=O)ccc1Cl + Cl (hydrogen chloride),-26.8
COc1cccc(S(=O)(=O)NCS(C)(=O)=O)c1 + ClCl (chlorine) -> COc1cc(Cl)cc(S(=O)(=O)NCS(C)(=O)=O)c1 + Cl (hydrogen chloride),-27.7
NCCSCBr + C (methane) -> CCSCBr + CN (methylamine),5.2
NCCSCBr + OO (hydrogen peroxide) -> NCCS(=O)CBr + O (water),-49.0
NCCSCBr + ClCl (chlorine) -> NCC(Cl)SCBr + Cl (hydrogen chloride),-29.7
NCCSCBr + N (ammonia) -> NCCSCN + Br (hydrogen bromide),3.9
O=C(C=CS)Cc1ccc(C(F)(F)F)cc1 + [H][H] (hydrogen) -> O=C(CCS)Cc1ccc(C(F)(F)F)cc1,-24.8
O=C(C=CS)Cc1ccc(C(F)(F)F)cc1 + C#N (hydrogen cyanide) -> N#CC(O)(C=CS)Cc1ccc(C(F)(F)F)cc1,-6.3
O=C(C=CS)Cc1ccc(C(F)(F)F)cc1 + C (methane) -> Cc1ccc(CC(=O)C=CS)cc1 + FC(F)F (fluoroform),5.2
O=C(C=CS)Cc1ccc(C(F)(F)F)cc1 + CN (methylamine) -> CN=C(C=CS)Cc1ccc(C(F)(F)F)cc1 + O (water),1.2
N#CCC(=O)OC(=O)CC#N + C (methane) -> C#N (hydrogen cyanide) + CCC(=O)OC(=O)CC#N,2.2
N#CCC(=O)OC(=O)CC#N + O (water) -> N#CCC(=O)OC(=O)CC(N)=O,-22.3
N#CCC(=O)OC(=O)CC#N + ClCl (chlorine) -> N#CCC(=O)OC(=O)C(Cl)C#N + Cl (hydrogen chloride),-18.0
N#CCC(=O)OC(=O)CC#N + O (water) -> 2 N#CCC(=O)O,-10.8
COC(=O)c1nccc(N(C)C)n1 + ClCl (chlorine) -> COC(=O)c1nc(Cl)cc(N(C)C)n1 + Cl (hydrogen chloride),-31.0
COC(=O)c1nccc(N(C)C)n1 + O[N+](=O)[O-] (nitric acid) -> COC(=O)c1nc(N(C)C)cc([N+](=O)[O-])n1 + O (water),-28.0
COC(=O)c1nccc(N(C)C)n1 + O (water) -> CN(C)c1ccnc(C(=O)O)n1 + CO (methanol),1.1
COC(=O)c1nccc(N(C)C)n1 + C (methane) -> COC=O (methyl formate) + Cc1nccc(N(C)C)n1,1.4
CS(=O)(=O)C(O)C(=O)OCBr + ClCl (chlorine) -> CS(=O)(=O)C(O)(Cl)C(=O)OCBr + Cl (hydrogen chloride),-25.2
CS(=O)(=O)C(O)C(=O)OCBr + Cl (hydrogen chloride) -> CS(=O)(=O)C(O)C(=O)OCCl + Br (hydrogen bromide),1.4
CS(=O)(=O)C(O)C(=O)OCBr + N (ammonia) -> CS(=O)(=O)C(O)C(=O)OCN + Br (hydrogen bromide),-4.8
CS(=O)(=O)C(O)C(=O)OCBr + C (methane) -> CC(O)S(C)(=O)=O + O=COCBr,4.3
FC(F)(F)c1nc(-c2ccccc2)cs1 + O[N+](=O)[O-] (nitric acid) -> O=[N+]([O-])c1ccccc1-c1csc(C(F)(F)F)n1 + O (water),-25.5
FC(F)(F)c1nc(-c2ccccc2)cs1 + ClCl (chlorine) -> FC(F)(F)c1nc(-c2ccccc2)c(Cl)s1 + Cl (hydrogen chloride),-22.9
FC(F)(F)c1nc(-c2ccccc2)cs1 + ClCl (chlorine) -> FC(F)(F)c1nc(-c2ccccc2Cl)cs1 + Cl (hydrogen chloride),-28.1
FC(F)(F)c1nc(-c2ccccc2)cs1 + C (methane) -> Cc1nc(-c2ccccc2)cs1 + FC(F)F (fluoroform),-1.6
C=CCS(=O)(=O)NCC(C)(C)C + Cl (hydrogen chloride) -> CC(C)(C)CNS(=O)(=O)CCCCl,-14.6
C=CCS(=O)(=O)NCC(C)(C)C + Cl (hydrogen chloride) -> CC(Cl)CS(=O)(=O)NCC(C)(C)C,-15.3
C=CCS(=O)(=O)NCC(C)(C)C + O (water) -> CC(C)(C)CNS(=O)(=O)CCCO,-9.6
C=CCS(=O)(=O)NCC(C)(C)C + ClCl (chlorine) -> C=CC(Cl)S(=O)(=O)NCC(C)(C)C + Cl (hydrogen chloride),-25.1
Cc1nc(CO)c[nH]1 + ClCl (chlorine) -> Cc1nc(C(O)Cl)c[nH]1 + Cl (hydrogen chloride),-33.9
Cc1nc(CO)c[nH]1 + O[N+](=O)[O-] (nitric acid) -> Cc1nc(CO)c([N+](=O)[O-])[nH]1 + O (water),-29.6
Cc1nc(CO)c[nH]1 + C (methane) -> CO (methanol) + Cc1c[nH]c(C)n1,5.6
Cc1nc(CO)c[nH]1 -> Cc1nc(C=O)c[nH]1 + [H][H] (hydrogen),14.5
NC1CCN(C(=O)O)C(=O)C1 + CO (methanol) -> COC(=O)N1CCC(N)CC1=O + O (water),3.6
NC1CCN(C(=O)O)C(=O)C1 + ClCl (chlorine) -> NC1CC(=O)N(C(=O)O)CC1Cl + Cl (hydrogen chloride),-29.6
NC1CCN(C(=O)O)C(=O)C1 + ClCl (chlorine) -> NC1CCN(C(=O)O)C(=O)C1Cl + Cl (hydrogen chloride),-25.3
NC1CCN(C(=O)O)C(=O)C1 + CN (methylamine) -> CNC(=O)N1CCC(N)CC1=O + O (water),-6.8
CSc1ccc2ccc(NC(C)=O)nc2c1 + ClCl (chlorine) -> CC(=O)Nc1ccc2ccc(SCCl)cc2n1 + Cl (hydrogen chloride),-25.2
CSc1ccc2ccc(NC(C)=O)nc2c1 + ClCl (chlorine) -> CSc1cc(Cl)c2ccc(NC(C)=O)nc2c1 + Cl (hydrogen chloride),-29.0
CSc1ccc2ccc(NC(C)=O)nc2c1 + O (water) -> CC(=O)O (acetic acid) + CSc1ccc2ccc(N)nc2c1,0.9
CSc1ccc2ccc(NC(C)=O)nc2c1 + OO (hydrogen peroxide) -> CC(=O)Nc1ccc2ccc(S(C)=O)cc2n1 + O (water),-49.5